## Calculated geometry of CC(=O)[C@@H]1CCN(/C=N/O)C[C@H]1C(=O)Nc1ccno1, C12H16N4O4 (isolated molecules, Å, at the energy minimum)

36
C12H16N4O4
C -2.0534 -0.2257 3.1879
C -1.8106 -0.3238 1.7098
O -2.2484 -1.2286 1.0330
C -0.9918 0.7883 1.0748
C -1.9379 1.8577 0.5101
C -1.1537 2.9434 -0.2239
N -0.2667 2.3829 -1.2353
C -0.8418 2.0710 -2.4460
N -0.4619 1.0636 -3.1383
O -1.1319 1.0841 -4.3852
C 0.6580 1.4060 -0.6922
C -0.1142 0.2460 -0.0452
C 0.8412 -0.8004 0.4764
O 1.1329 -0.9262 1.6490
N 1.3887 -1.5794 -0.5122
C 2.3178 -2.5699 -0.2890
C 2.9345 -3.0665 0.8137
C 3.7657 -4.0753 0.2613
N 3.6626 -4.1771 -1.0369
O 2.7213 -3.1982 -1.4000
H -2.3773 0.7797 3.4587
H -1.1062 -0.4114 3.6965
H -2.7912 -0.9581 3.4997
H -0.3549 1.2373 1.8415
H -2.6328 1.3778 -0.1837
H -2.5274 2.3082 1.3110
H -0.5372 3.5022 0.4830
H -1.8284 3.6494 -0.7072
H -1.6104 2.7495 -2.8046
H -0.7994 0.2910 -4.8087
H 1.2718 1.9021 0.0627
H 1.3032 1.0579 -1.4949
H -0.7476 -0.2112 -0.8079
H 1.0794 -1.4493 -1.4622
H 2.8047 -2.7591 1.8313
H 4.4432 -4.7379 0.7733

Rotational constants (GHz): 0.435, 0.227, 0.169